Computed isomers of C15H20O (isolated molecules, 298.15 K, ±0.3 kcal/mol):

isomer: relative enthalpy (kcal/mol)
- CC(=O)[C@@H]1CC[C@@H](Cc2ccccc2)CC1: 0.0
- CC(=O)[C@@H]1CC[C@H](Cc2ccccc2)CC1: 0.3